Geometry of C[C@@H]1COCCC[C@@H](C(=O)[C@H]2C[C@H](N)CN2)[C@@H]1O, C13H24N2O3, calculated (isolated molecules, Å, at the energy minimum):

Rotational constants (GHz): 0.855, 0.221, 0.198

42
C13H24N2O3
C -2.0550 2.5242 -1.6162
C -1.7245 1.9621 -0.2370
C -2.2816 2.9254 0.8101
O -1.7466 2.7778 2.1181
C -2.1130 1.5946 2.8131
C -0.9875 0.5759 2.8827
C -0.7458 -0.2461 1.6179
C 0.1483 0.3467 0.5258
C 0.1752 -0.6080 -0.6526
O -0.8418 -1.1021 -1.0979
C 1.5306 -0.8838 -1.2708
C 2.3226 -1.8703 -0.3709
C 2.1677 -3.2031 -1.0942
N 3.2496 -4.1240 -0.7744
C 2.1940 -2.7466 -2.5491
N 1.4081 -1.5119 -2.5859
C -0.2051 1.7350 -0.0783
O 0.4598 2.7873 0.5941
H -1.7927 1.8102 -2.3954
H -1.4987 3.4461 -1.7910
H -3.1190 2.7465 -1.7087
H -2.2231 0.9965 -0.1417
H -3.3724 2.8397 0.8444
H -2.0310 3.9464 0.5244
H -3.0028 1.1522 2.3541
H -2.3774 1.9056 3.8244
H -1.2510 -0.1184 3.6845
H -0.0747 1.0841 3.2034
H -1.7032 -0.5330 1.1798
H -0.2738 -1.1863 1.9158
H 1.1680 0.4536 0.9038
H 2.0621 0.0699 -1.3307
H 3.3799 -1.6062 -0.3539
H 1.9610 -1.8914 0.6583
H 1.1703 -3.6099 -0.8812
H 3.1363 -4.9878 -1.2893
H 3.2265 -4.3720 0.2063
H 3.2306 -2.5456 -2.8295
H 1.7858 -3.4762 -3.2472
H 0.4279 -1.7431 -2.7066
H 0.2335 1.7521 -1.0799
H -0.0173 2.9343 1.4213